Isomers of C10H15N3S, computed (isolated molecules, 298.15 K, machine-learned potential, ±0.6 kcal/mol):

isomer	ΔH relative to the lowest isomer listed (kcal/mol)
c1csc(C/N=N/C2CCCCC2)n1	17.3
CS/C(=C\c1nnc[nH]1)C1CCCC1	9.7
CNc1cnccc1C[C@H]1CSCN1	0.0